Relaxed molecules, calculated positions (Å). Atoms in no particular order

23
C8H13NO
H -2.224 -0.704 1.113
C -1.753 0.998 -2.066
C -1.581 -0.548 1.983
C -0.015 -0.999 -0.597
H 0.819 0.142 -2.245
H -0.201 2.327 -1.664
H 2.527 -1.102 0.356
H -0.944 1.596 -0.242
C 0.485 0.317 -1.223
H 0.458 -1.920 1.340
H -2.050 0.178 2.640
C 1.663 0.773 -0.325
C -0.601 1.397 -1.258
H -1.477 -1.498 2.516
H 1.408 1.709 0.172
H -1.092 -1.137 -0.701
N -2.656 0.646 -2.699
C 1.844 -0.334 0.722
O -0.318 -0.031 1.627
H 0.464 -1.851 -1.081
H 2.571 0.949 -0.899
H 2.217 0.031 1.676
C 0.457 -0.938 0.853

SMILES: CO[C@@H]1CC[C@H](CC#N)C1


15
C4H7NO3
H 0.362 -0.971 -2.672
H -0.795 1.906 2.204
H 1.549 -1.260 0.537
H 0.456 1.453 3.310
O 1.445 -0.288 1.880
N 0.045 1.398 2.398
C -0.436 -0.885 -1.930
O -1.394 0.084 -2.284
H -0.953 -1.844 -1.901
O 1.210 -1.491 -0.367
C 0.203 -0.653 -0.592
C 0.487 0.430 1.559
H -1.042 0.919 0.033
C -0.200 0.294 0.283
H -0.936 0.908 -2.457

SMILES: NC(=O)/C=C(\O)CO